## Geometry (calculated, gas phase, Å, at the energy minimum)

55
C19H31N3OS
H -0.5634 3.8727 -3.1724
H 1.4447 -0.4833 2.8810
H 0.0376 2.9228 -5.3653
C 1.4281 -0.9893 -1.2471
C -0.3893 -0.2553 3.3853
C -0.8922 -2.7515 3.1218
H 0.1174 -4.5116 2.9651
C 0.6874 0.2839 -1.6268
N -2.3538 2.7071 2.1154
N 0.0636 -1.3583 1.2766
C 0.8663 2.7961 -1.9903
H 1.3679 1.6956 2.4804
H 0.0494 0.0944 -2.4949
H -1.2400 -1.1200 -0.3156
H 2.0286 -0.7891 -0.3570
H -2.3584 -2.8098 0.8535
C -0.8027 -4.2474 1.1603
C -0.6737 1.1107 2.8005
H -1.5883 -4.9769 1.3991
C -0.0404 2.9161 -3.2122
C 1.6152 1.4661 -1.8997
H 0.7960 -2.0254 1.5091
H 1.5971 3.6080 -2.0087
H -1.7787 -3.5523 -0.6112
O 0.9726 -0.4289 3.7191
C -1.3715 3.5076 1.6905
C 0.3284 1.9674 2.3662
C 1.4522 1.4787 -4.6570
C -0.8380 -1.3603 2.4201
H 2.3301 1.5296 -1.0746
H -1.8333 -1.0922 2.0627
H 0.7405 0.6505 -4.6529
C -1.4491 -3.1319 0.3416
H 0.0020 -2.4649 -1.9084
H -2.8066 0.9149 3.0018
H 2.0124 1.4248 -5.5895
H 0.0277 0.5767 -0.8044
H 0.2688 2.9117 -1.0820
H -0.9390 -0.3571 4.3242
H -1.6797 4.4470 1.2498
H 1.4587 3.6178 -4.5894
H -0.4184 -2.6728 4.1001
H 2.1227 -1.2544 -2.0458
H -0.0509 -4.7677 0.5647
C -1.9920 1.5437 2.6564
C 0.5000 -2.1725 -0.9798
H 0.7284 3.8769 1.4507
C 0.7272 2.8092 -4.5254
N -0.1404 -3.7424 2.3653
C -0.5729 -1.8990 0.0671
H 1.0976 -3.0330 -0.6621
H -0.8115 2.1415 -3.1799
S 2.6823 1.2266 -3.3552
C -0.0256 3.1859 1.8002
H -1.9410 -3.0370 3.2790
SMILES: O[C@@H](c1cccnc1)[C@@H]1CNCC[C@H](CCC[C@@H]2CCCCS2)N1

21
C9H8N2OS
H -0.0704 1.5568 2.4896
C 1.5051 0.0060 -0.7050
H 1.2525 1.6615 0.5969
O 0.1953 1.8886 -1.1667
H 1.4989 0.4992 -2.8113
C 1.8370 -0.1527 -2.0232
C -2.6133 -0.4253 2.1510
C -0.5190 0.4929 0.6797
C 2.6819 -1.2794 -2.1837
H -0.4411 2.5127 -0.8100
H -1.2610 -0.7158 -0.9370
H 3.0848 -1.6200 -3.1269
S 2.2536 -1.2376 0.1966
C 0.6415 1.0694 -0.0935
N -1.7712 0.4246 2.7363
C -2.4775 -0.8645 0.8351
H -3.1923 -1.5592 0.4191
C -0.7477 0.8667 1.9981
H -3.4365 -0.7743 2.7606
C -1.4111 -0.3990 0.0866
N 2.9905 -1.9506 -1.0923
SMILES: O[C@@H](c1cccnc1)c1ccns1

20
C8H7N3O2
H 3.3226 -2.3973 0.7120
H -0.9230 2.8225 -0.7887
C -2.1116 -0.4243 0.6271
C 1.4299 0.4017 0.6841
C 2.4113 -0.4870 1.0992
H -0.5944 0.8051 -1.9689
N 1.8296 -2.0266 -0.6494
H 0.3127 -1.4464 -1.9099
H 1.2742 1.3475 1.1819
O -3.4008 -0.2899 0.9400
H 3.0471 -0.2609 1.9426
N -3.8595 0.8619 0.2437
H -1.5763 -1.2480 1.0616
C -1.7604 0.5687 -0.2208
C 0.6482 0.0580 -0.4126
C 0.8963 -1.1579 -1.0421
C -0.4728 0.9404 -0.8889
N -2.8970 1.3266 -0.4135
C 2.5683 -1.6833 0.4085
O -0.1443 2.2891 -0.6060
SMILES: O[C@@H](c1cccnc1)c1conn1